Calculated enthalpies of isomers (gas phase, 298.15 K):

**C6H13BO4 (±0.5 kcal/mol)**

isomer: ΔH relative to the lowest isomer listed (kcal/mol)
- O=CC[C@@H](CCCO)B(O)O: 30.2
- CCC[C@@H](OC(C)=O)B(O)O: 12.2
- CC(C)C[C@@H](B(O)O)C(=O)O: 0.0

**C4H4F3N (±0.18 kcal/mol)**

- C=C/C=N\C(F)(F)F: 2.5
- C=C/C=N/C(F)(F)F: 0.0

**C11H20N2O (±0.6 kcal/mol)**

- CC(C)(C)c1ccnn1C(C)(C)CO: 31.1
- C1C[C@@H]2NCC[C@@H]3NCOCC[C@@]23C1: 30.3
- C1CN[C@@H]2OC[C@@H]3NCC[C@@H]3C[C@H]2C1: 28.5
- NC[C@@H]1CC[C@@H](C2CC2)C[C@H]1C(N)=O: 15.2
- CC(=O)N[C@@H]1CC[C@@H](C2CC2)C[C@@H]1N: 15.0
- CC(=O)N[C@@H]1CC[C@]2(C)CCCN[C@H]12: 0.0

**C9H9NO2 (±0.2 kcal/mol)**

- CC#C[C@H]1C=C[C@@H]([N+](=O)[O-])C=C1: 0.6
- CC#C[C@H]1C=C[C@H]([N+](=O)[O-])C=C1: 0.0